## Calculated conformers (isolated molecules, atoms numbered as in the SMILES, hydrogens last, machine-learned potential, ±0.004 eV)

### C[S@@](=O)[C@H]1C=CCC[C@H]1CCO

conformer: shape | ΔE (eV)
- 1: C1-S2-C4-C5 56°; C8-C9-C10-C11 -171°; C9-C10-C11-O12 -61°; C10-C11-O12-H28 -41°; hydrogen bond O12-H···O3 1.85 Å | 0.000
- 2: C1-S2-C4-C5 76°; C8-C9-C10-C11 -162°; C9-C10-C11-O12 48°; C10-C11-O12-H28 -87°; hydrogen bond O12-H···O3 1.96 Å | 0.126
- 3: C1-S2-C4-C5 168°; C8-C9-C10-C11 -123°; C9-C10-C11-O12 -59°; C10-C11-O12-H28 -43°; hydrogen bond O12-H···O3 1.85 Å | 0.155
- 4: C1-S2-C4-C5 53°; C8-C9-C10-C11 -178°; C9-C10-C11-O12 52°; C10-C11-O12-H28 67° | 0.165
- 5: C1-S2-C4-C5 50°; C8-C9-C10-C11 -76°; C9-C10-C11-O12 -62°; C10-C11-O12-H28 -65° | 0.202

### C[S@@](=O)[C@@H]1C=CCC[C@@H]1CCl

- 1: C1-S2-C4-C5 -60°; C8-C9-C10-Cl11 179° | 0.000
- 2: C1-S2-C4-C5 -51°; C8-C9-C10-Cl11 70° | 0.049
- 3: C1-S2-C4-C5 -171°; C8-C9-C10-Cl11 58° | 0.065
- 4: C1-S2-C4-C5 -72°; C8-C9-C10-Cl11 59° | 0.088
- 5: C1-S2-C4-C5 72°; C8-C9-C10-Cl11 66° | 0.119

### C[S@@](=O)[C@H]1C=CCC[C@@H]1CCl

- 1: C1-S2-C4-C5 64°; C8-C9-C10-Cl11 59° | 0.000
- 2: C1-S2-C4-C5 69°; C8-C9-C10-Cl11 174° | 0.017
- 3: C1-S2-C4-C5 158°; C8-C9-C10-Cl11 170° | 0.023
- 4: C1-S2-C4-C5 -53°; C8-C9-C10-Cl11 67° | 0.046
- 5: C1-S2-C4-C5 69°; C8-C9-C10-Cl11 64° | 0.055

### C[S@@](=O)[C@@H]1C=CCC[C@H]1CF

- 1: C1-S2-C4-C5 57°; C8-C9-C10-F11 60° | 0.000
- 2: C1-S2-C4-C5 -156°; C8-C9-C10-F11 -171° | 0.021
- 3: C1-S2-C4-C5 -66°; C8-C9-C10-F11 62° | 0.032
- 4: C1-S2-C4-C5 -67°; C8-C9-C10-F11 -63° | 0.075
- 5: C1-S2-C4-C5 68°; C8-C9-C10-F11 -175° | 0.078

### C[S@@](=O)[C@H]1C=CCC[C@H]1CF

- 1: C1-S2-C4-C5 56°; C8-C9-C10-F11 -68° | 0.000
- 2: C1-S2-C4-C5 62°; C8-C9-C10-F11 -174° | 0.065
- 3: C1-S2-C4-C5 74°; C8-C9-C10-F11 -52° | 0.083
- 4: C1-S2-C4-C5 -58°; C8-C9-C10-F11 54° | 0.094
- 5: C1-S2-C4-C5 179°; C8-C9-C10-F11 -51° | 0.116

### C[S@@](=O)[C@@H]1C=CCC[C@@H]1CN

- 1: C1-S2-C4-C5 -56°; C8-C9-C10-N11 180°; C9-C10-N11-H25 -72° | 0.000
- 2: C1-S2-C4-C5 75°; C8-C9-C10-N11 175°; C9-C10-N11-H25 87°; hydrogen bond N11-H···O3 2.09 Å | 0.020
- 3: C1-S2-C4-C5 -51°; C8-C9-C10-N11 -179°; C9-C10-N11-H25 70° | 0.038
- 4: C1-S2-C4-C5 -168°; C8-C9-C10-N11 161°; C9-C10-N11-H25 -154° | 0.061